Effects of one substituent, computed (gas phase, 298.15 K, machine-learned potential, ±0.5 kcal/mol)

Bond dissociation enthalpy:

substituent: molecule, product, bond dissociation enthalpy (kcal/mol)
methyl: C=Cc1coc(C)n1, C=Cc1[c]oc(C)n1 + [H], 121.1
vinyl: C=Cc1coc(C=C)n1, C=Cc1[c]oc(C=C)n1 + [H], 121.1
ethynyl: C#Cc1nc(C=C)co1, C#Cc1nc(C=C)[c]o1 + [H], 121.2
formyl: C=Cc1coc(C=O)n1, C=Cc1[c]oc(C=O)n1 + [H], 121.3
cyano: C=Cc1coc(C#N)n1, C=Cc1[c]oc(C#N)n1 + [H], 122.0

dimethylamino: CC(CC(=O)O)OC(=O)CN(C)C, CC(CC(=O)O)O[C]=O + [CH2]N(C)C, 83.6
bromo: CC(CC(=O)O)OC(=O)CBr, CC(CC(=O)O)O[C]=O + [CH2]Br, 89.6
cyclopropyl: CC(CC(=O)O)OC(=O)CC1CC1, CC(CC(=O)O)O[C]=O + [CH2]C1CC1, 90.4
H: CC(=O)OC(C)CC(=O)O, [CH3] + CC(CC(=O)O)O[C]=O, 94.3
methylsulfonyl: CC(CC(=O)O)OC(=O)CS(C)(=O)=O, CC(CC(=O)O)O[C]=O + [CH2]S(C)(=O)=O, 94.7

Deprotonation enthalpy:

substituent: molecule, product, deprotonation enthalpy (kcal/mol)
carbamoyl: NC(=O)CNC(=O)C(N)Cl, NC(=O)CNC(=O)[C-](N)Cl, 358.1
acetamido: CC(=O)NCNC(=O)C(N)Cl, CC(=O)NCNC(=O)[C-](N)Cl, 362.2
acetoxy: CC(=O)OCNC(=O)C(N)Cl, CC(=O)OCNC(=O)[C-](N)Cl, 363.1
methoxy: COCNC(=O)C(N)Cl, COCNC(=O)[C-](N)Cl, 366.0
aminomethyl: NCCNC(=O)C(N)Cl, NCCNC(=O)[C-](N)Cl, 368.4